**Reaction enthalpies from bond strengths, calculated (gas phase, 298.15 K, bond dissociation enthalpies in kJ/mol, ±1.9 kJ/mol)**

COC(=O)C(O)S + C → COC(=O)C(O)SC + [H][H]
Broken: S-H in COC(=O)C(O)S 369.9, C-H in C 438.0
Formed: S-C in COC(=O)C(O)SC 316.7, H-H in [H][H] 435.4
ΔH = 807.9 - 752.1 = 55.8 kJ/mol

NC(=O)C(O)S + CCl → CC(O)S + NC(=O)Cl
Broken: C-C in NC(=O)C(O)S 342.5, C-Cl in CCl 349.7
Formed: C-C in CC(O)S 355.7, C-Cl in NC(=O)Cl 353.2
ΔH = 692.2 - 708.9 = -16.7 kJ/mol

O=CC(O)S + Cl → O=CCl + OCS
Broken: C-C in O=CC(O)S 324.5, Cl-H in Cl 431.1
Formed: C-Cl in O=CCl 347.1, C-H in OCS 388.5
ΔH = 755.6 - 735.6 = 20.0 kJ/mol